**Geometry and vibrations (calculated, gas phase, Å, at the energy minimum)**

C#CCC(=O)N(C)CCCl, C7H10ClNO

Vibrational wavenumbers, cm⁻¹: 43, 54, 76, 116, 124, 161, 182, 239, 309, 337, 384, 410, 462, 503, 582, 651, 657, 687, 701, 761, 906, 937, 959, 975, 1050, 1059, 1147, 1154, 1194, 1245, 1255, 1308, 1319, 1360, 1405, 1451, 1465, 1475, 1488, 1496, 1508, 1538, 1720, 2179, 3039, 3057, 3060, 3101, 3115, 3118, 3129, 3176, 3180, 3464
Zero-point energy: 100.7 kcal/mol
Entropy at 298.15 K (vibrations below 60 cm^-1 counted as 60): 445.1 J/(mol K)
Rotational constants (GHz): 2.335, 0.594, 0.542

20
C#CCC(=O)N(C)CCCl
C 1.43 2.75 1.85
C 1.44 2.18 0.79
C 1.45 1.45 -0.48
C 1.03 -0.00 -0.33
O 1.83 -0.90 -0.54
N -0.25 -0.26 0.04
C -1.26 0.73 0.34
C -0.60 -1.66 0.25
C -0.79 -2.43 -1.03
Cl -2.15 -1.78 -1.99
H 1.44 3.26 2.78
H 0.81 1.96 -1.20
H 2.45 1.43 -0.89
H -0.96 1.71 -0.02
H -1.43 0.80 1.42
H -2.19 0.45 -0.15
H -1.51 -1.69 0.85
H 0.21 -2.14 0.81
H 0.10 -2.37 -1.65
H -1.02 -3.47 -0.82

C#CCC(=O)N(C)CCOC, C8H13NO2

Vibrational wavenumbers, cm⁻¹: 34, 54, 71, 91, 103, 122, 162, 186, 234, 244, 310, 333, 354, 406, 432, 467, 537, 608, 649, 653, 705, 764, 853, 933, 961, 975, 1025, 1062, 1105, 1152, 1157, 1174, 1189, 1211, 1239, 1264, 1282, 1311, 1350, 1398, 1426, 1452, 1462, 1475, 1482, 1489, 1500, 1503, 1512, 1527, 1541, 1718, 2178, 2988, 2998, 3044, 3051, 3055, 3061, 3072, 3117, 3129, 3131, 3140, 3172, 3464
Zero-point energy: 127.0 kcal/mol
Entropy at 298.15 K (vibrations below 60 cm^-1 counted as 60): 472.7 J/(mol K)
Rotational constants (GHz): 1.419, 0.763, 0.634

24
C#CCC(=O)N(C)CCOC
C 1.51 2.98 0.51
C 0.59 2.76 -0.23
C -0.54 2.46 -1.11
C -1.16 1.10 -0.81
O -2.29 1.03 -0.34
N -0.43 -0.01 -1.11
C 0.95 -0.00 -1.56
C -1.01 -1.29 -0.74
C -0.84 -1.60 0.73
O 0.53 -1.74 1.01
C 0.76 -1.93 2.39
H 2.33 3.19 1.16
H -1.34 3.18 -0.95
H -0.23 2.52 -2.15
H 1.07 -0.78 -2.31
H 1.20 0.95 -2.01
H 1.63 -0.20 -0.74
H -2.07 -1.28 -0.98
H -0.52 -2.06 -1.33
H -1.28 -0.80 1.33
H -1.37 -2.54 0.97
H 0.27 -2.84 2.75
H 1.84 -2.02 2.53
H 0.39 -1.08 2.97

C#CCC(=O)N(C)CF, C6H8FNO

Vibrational wavenumbers, cm⁻¹: 71, 75, 83, 95, 122, 186, 298, 330, 385, 436, 476, 486, 616, 654, 661, 734, 795, 950, 974, 988, 1004, 1083, 1153, 1157, 1234, 1295, 1320, 1353, 1421, 1436, 1470, 1478, 1495, 1527, 1544, 1756, 2180, 3055, 3061, 3103, 3130, 3131, 3168, 3175, 3463
Zero-point energy: 83.8 kcal/mol
Entropy at 298.15 K (vibrations below 60 cm^-1 counted as 60): 413.9 J/(mol K)
Rotational constants (GHz): 2.036, 1.289, 0.980

17
C#CCC(=O)N(C)CF
C -1.84 -2.38 0.95
C -1.67 -1.51 0.13
C -1.45 -0.44 -0.84
C -0.73 0.77 -0.25
O -1.31 1.83 -0.13
N 0.57 0.61 0.14
C 1.27 1.80 0.59
C 1.34 -0.52 -0.22
F 1.88 -0.38 -1.50
H -2.01 -3.14 1.67
H -2.41 -0.07 -1.20
H -0.90 -0.83 -1.70
H 0.64 2.36 1.27
H 1.53 2.45 -0.25
H 2.18 1.50 1.10
H 2.18 -0.63 0.46
H 0.74 -1.43 -0.22

C#CCC(=O)N(C)CP(C)C, C8H14NOP

Vibrational wavenumbers, cm⁻¹: 31, 43, 68, 80, 111, 133, 160, 182, 201, 208, 226, 275, 301, 312, 350, 395, 428, 493, 584, 652, 654, 678, 709, 718, 735, 793, 811, 838, 898, 945, 951, 968, 971, 1029, 1133, 1153, 1186, 1251, 1297, 1308, 1318, 1330, 1336, 1449, 1452, 1462, 1467, 1475, 1476, 1480, 1488, 1513, 1538, 1722, 2178, 3024, 3026, 3030, 3033, 3063, 3099, 3114, 3114, 3124, 3126, 3126, 3130, 3171, 3464
Zero-point energy: 129.5 kcal/mol
Entropy at 298.15 K (vibrations below 60 cm^-1 counted as 60): 495.6 J/(mol K)
Rotational constants (GHz): 1.602, 0.546, 0.536

25
C#CCC(=O)N(C)CP(C)C
C 1.45 -0.37 -3.56
C 0.49 0.23 -3.16
C -0.67 0.94 -2.63
C -0.64 1.03 -1.11
O -0.38 2.10 -0.57
N -0.91 -0.10 -0.41
C -1.26 -1.38 -1.00
C -0.92 -0.04 1.04
P 0.61 -0.81 1.77
C 1.82 0.50 1.33
C 0.28 -0.36 3.52
H 2.31 -0.88 -3.93
H -0.67 1.97 -2.99
H -1.59 0.46 -2.98
H -0.92 -1.45 -2.02
H -0.78 -2.17 -0.43
H -2.34 -1.54 -0.97
H -0.99 1.01 1.34
H -1.79 -0.58 1.41
H 1.48 1.49 1.63
H 1.98 0.50 0.25
H 2.77 0.28 1.81
H 1.17 -0.59 4.12
H -0.54 -0.96 3.91
H 0.05 0.70 3.63